# Enthalpies of homolysis of CC(C)C(Br)CO (calculated, isolated molecules, 298.15 K, from a machine-learned potential, ±1.8 kJ/mol)

| bond | radicals formed | enthalpy of homolysis (kJ/mol) |
| --- | --- | --- |
| C-Br | CC(C)[CH]CO + bromine atom ([Br]) | 305.2 |
| C-C | methyl radical ([CH3]) + C[CH]C(Br)CO | 353.4 |
| C-C | CC(C)[CH]Br + [CH2]O | 363.8 |
| C-C | isopropyl radical (C[CH]C) + OC[CH]Br | 372.1 |
| C-H | C[C](C)C(Br)CO + hydrogen atom ([H]) | 386.4 |
| C-H | CC(C)C(Br)[CH]O + hydrogen atom ([H]) | 389.0 |
| C-O | [CH2]C(Br)C(C)C + hydroxyl radical ([OH]) | 390.2 |
| C-H | CC(C)[C](Br)CO + hydrogen atom ([H]) | 412.4 |
| C-H | [CH2]C(C)C(Br)CO + hydrogen atom ([H]) | 425.8 |
| O-H | CC(C)C(Br)C[O] + hydrogen atom ([H]) | 443.7 |